Conformers, computed (gas phase, atoms numbered as in the SMILES, hydrogens last, ±0.4 kJ/mol)

CCO[C@@]1(S)CNC[C@@H](S(N)(=O)=O)[C@@]1(Cc1nnsn1)C(=O)O:

| conformer | shape | relative energy (kJ/mol) |
| --- | --- | --- |
| 1 | C1-C2-O3-C4 165°; C2-O3-C4-S5 -71°; O3-C4-S5-H29 147°; C8-C9-S10-N11 -64°; C9-S10-N11-H36 -114°; O3 on C4 equatorial; S5 on C4 axial; S10 on C9 equatorial; C15 on C14 equatorial; C21 on C14 axial | 0.0 |
| 2 | C1-C2-O3-C4 165°; C2-O3-C4-S5 -69°; O3-C4-S5-H29 145°; C8-C9-S10-N11 -61°; C9-S10-N11-H36 -115°; O3 on C4 equatorial; S5 on C4 axial; S10 on C9 equatorial; C15 on C14 equatorial; C21 on C14 axial | 9.8 |
| 3 | C1-C2-O3-C4 75°; C2-O3-C4-S5 -85°; O3-C4-S5-H29 153°; C8-C9-S10-N11 36°; C9-S10-N11-H36 -76°; O3 on C4 equatorial; S5 on C4 axial; S10 on C9 equatorial; C15 on C14 equatorial; C21 on C14 axial; hydrogen bond N11-H···O22 2.02 Å; hydrogen bond O23-H···O3 1.69 Å | 12.3 |
| 4 | C1-C2-O3-C4 77°; C2-O3-C4-S5 -89°; O3-C4-S5-H29 153°; C8-C9-S10-N11 174°; C9-S10-N11-H36 -105°; O3 on C4 equatorial; S5 on C4 axial; S10 on C9 equatorial; C15 on C14 equatorial; C21 on C14 axial | 19.7 |

CCO[C@@]1(S)CNC[C@H](S(N)(=O)=O)[C@@]1(Cc1nnsn1)C(=O)O:

| conformer | shape | relative energy (kJ/mol) |
| --- | --- | --- |
| 1 | C1-C2-O3-C4 165°; C2-O3-C4-S5 -61°; O3-C4-S5-H29 -69°; C8-C9-S10-N11 -161°; C9-S10-N11-H36 -67°; O3 on C4 axial; S5 on C4 equatorial; S10 on C9 equatorial; C15 on C14 axial; C21 on C14 equatorial; hydrogen bond N11-H···N17 2.09 Å; hydrogen bond O23-H···O3 1.77 Å | 0.0 |
| 2 | C1-C2-O3-C4 167°; C2-O3-C4-S5 -71°; O3-C4-S5-H29 179°; C8-C9-S10-N11 69°; C9-S10-N11-H36 -130°; O3 on C4 equatorial; S5 on C4 axial; S10 on C9 axial; C15 on C14 equatorial; C21 on C14 axial | 6.5 |
| 3 | C1-C2-O3-C4 169°; C2-O3-C4-S5 -69°; O3-C4-S5-H29 -71°; C8-C9-S10-N11 -39°; C9-S10-N11-H36 113°; O3 on C4 axial; S5 on C4 equatorial; S10 on C9 equatorial; C15 on C14 axial; C21 on C14 equatorial | 13.7 |
| 4 | C1-C2-O3-C4 168°; C2-O3-C4-S5 -73°; O3-C4-S5-H29 158°; C8-C9-S10-N11 72°; C9-S10-N11-H36 -132°; O3 on C4 equatorial; S5 on C4 axial; S10 on C9 axial; C15 on C14 equatorial; C21 on C14 axial | 20.1 |
| 5 | C1-C2-O3-C4 179°; C2-O3-C4-S5 -59°; O3-C4-S5-H29 -62°; C8-C9-S10-N11 135°; C9-S10-N11-H36 58°; hydrogen bond N11-H···O22 2.03 Å | 20.3 |

CCO[C@@]1(S)CNC[C@H](S(N)(=O)=O)[C@]1(Cc1nnsn1)C(=O)O:

| conformer | shape | relative energy (kJ/mol) |
| --- | --- | --- |
| 1 | C1-C2-O3-C4 -163°; C2-O3-C4-S5 -52°; O3-C4-S5-H29 158°; C8-C9-S10-N11 64°; C9-S10-N11-H36 -123°; O3 on C4 axial; S5 on C4 equatorial; S10 on C9 equatorial; C15 on C14 equatorial; C21 on C14 axial | 0.0 |
| 2 | C1-C2-O3-C4 167°; C2-O3-C4-S5 -63°; O3-C4-S5-H29 -57°; C8-C9-S10-N11 -30°; C9-S10-N11-H36 -89°; O3 on C4 axial; S5 on C4 equatorial; S10 on C9 equatorial; C15 on C14 equatorial; C21 on C14 axial | 4.0 |
| 3 | C1-C2-O3-C4 -163°; C2-O3-C4-S5 -43°; O3-C4-S5-H29 -47°; C8-C9-S10-N11 -44°; C9-S10-N11-H36 -94°; hydrogen bond O23-H···N7 1.66 Å | 5.5 |
| 4 | C1-C2-O3-C4 166°; C2-O3-C4-S5 -60°; O3-C4-S5-H29 -81°; C8-C9-S10-N11 99°; C9-S10-N11-H36 -150°; O3 on C4 axial; S5 on C4 equatorial; S10 on C9 equatorial; C15 on C14 equatorial; C21 on C14 axial; hydrogen bond N11-H···N17 2.22 Å | 13.0 |
| 5 | C1-C2-O3-C4 -179°; C2-O3-C4-S5 -49°; O3-C4-S5-H29 98°; C8-C9-S10-N11 147°; C9-S10-N11-H36 -114°; O3 on C4 axial; S5 on C4 equatorial; S10 on C9 equatorial; C15 on C14 equatorial; C21 on C14 axial | 13.7 |

CC(C)N[C@@H](O)c1nc(Br)cs1:

| conformer | shape | relative energy (kJ/mol) |
| --- | --- | --- |
| 1 | C1-C2-N4-C5 -167°; C2-N4-C5-O6 63°; N4-C5-O6-H22 145°; N4-C5-C7-N8 -150°; hydrogen bond O6-H···N8 2.16 Å | 0.0 |
| 2 | C1-C2-N4-C5 -65°; C2-N4-C5-O6 78°; N4-C5-O6-H22 146°; N4-C5-C7-N8 -154°; hydrogen bond O6-H···N8 2.17 Å | 2.0 |
| 3 | C1-C2-N4-C5 -70°; C2-N4-C5-O6 91°; N4-C5-O6-H22 34°; N4-C5-C7-N8 40°; hydrogen bond N4-H···N8 2.30 Å | 3.1 |
| 4 | C1-C2-N4-C5 -164°; C2-N4-C5-O6 83°; N4-C5-O6-H22 37°; N4-C5-C7-N8 42° | 4.2 |
| 5 | C1-C2-N4-C5 -77°; C2-N4-C5-O6 164°; N4-C5-O6-H22 -36°; N4-C5-C7-N8 80° | 7.6 |